Torsional profiles of CC(C)CBr, computed (isolated molecules, the rest relaxed at each angle, atoms numbered as in the SMILES, hydrogens last, ±0.4 kJ/mol)

{"c1_c2_c4_br5_angle_degrees": 0, "torsional_energy_kj_per_mol": 23.7}
{"c1_c2_c4_br5_angle_degrees": 15, "torsional_energy_kj_per_mol": 19.8}
{"c1_c2_c4_br5_angle_degrees": 30, "torsional_energy_kj_per_mol": 11.9}
{"c1_c2_c4_br5_angle_degrees": 45, "torsional_energy_kj_per_mol": 4.2}
{"c1_c2_c4_br5_angle_degrees": 60, "torsional_energy_kj_per_mol": 0.0}
{"c1_c2_c4_br5_angle_degrees": 75, "torsional_energy_kj_per_mol": 0.9}
{"c1_c2_c4_br5_angle_degrees": 90, "torsional_energy_kj_per_mol": 6.6}
{"c1_c2_c4_br5_angle_degrees": 105, "torsional_energy_kj_per_mol": 13.2}
{"c1_c2_c4_br5_angle_degrees": 120, "torsional_energy_kj_per_mol": 15.6}
{"c1_c2_c4_br5_angle_degrees": 135, "torsional_energy_kj_per_mol": 11.9}
{"c1_c2_c4_br5_angle_degrees": 150, "torsional_energy_kj_per_mol": 5.2}
{"c1_c2_c4_br5_angle_degrees": 165, "torsional_energy_kj_per_mol": 0.4}
{"c1_c2_c4_br5_angle_degrees": 180, "torsional_energy_kj_per_mol": 0.3}
{"c1_c2_c4_br5_angle_degrees": 195, "torsional_energy_kj_per_mol": 0.4}
{"c1_c2_c4_br5_angle_degrees": 210, "torsional_energy_kj_per_mol": 5.2}
{"c1_c2_c4_br5_angle_degrees": 225, "torsional_energy_kj_per_mol": 11.9}
{"c1_c2_c4_br5_angle_degrees": 240, "torsional_energy_kj_per_mol": 15.6}
{"c1_c2_c4_br5_angle_degrees": 255, "torsional_energy_kj_per_mol": 13.2}
{"c1_c2_c4_br5_angle_degrees": 270, "torsional_energy_kj_per_mol": 6.6}
{"c1_c2_c4_br5_angle_degrees": 285, "torsional_energy_kj_per_mol": 0.9}
{"c1_c2_c4_br5_angle_degrees": 300, "torsional_energy_kj_per_mol": 0.0}
{"c1_c2_c4_br5_angle_degrees": 315, "torsional_energy_kj_per_mol": 4.2}
{"c1_c2_c4_br5_angle_degrees": 330, "torsional_energy_kj_per_mol": 11.9}
{"c1_c2_c4_br5_angle_degrees": 345, "torsional_energy_kj_per_mol": 19.8}